**Reaction enthalpies from bond strengths (calculated, isolated molecules, 298.15 K, bond dissociation enthalpies in kJ/mol, ±2 kJ/mol)**

CP(C)C(O)(O)CCO + chloromethane (CCl) → CP(C)C + OCCC(O)(O)Cl: ΔH -41.0 kJ/mol
  broken: P-C in CP(C)C(O)(O)CCO 274.3, C-Cl in chloromethane (CCl) 349.7
  formed: P-C in CP(C)C 310.6, C-Cl in OCCC(O)(O)Cl 354.4